Computed bond dissociation enthalpy by substituent (isolated molecules, 298.15 K, ±0.5 kcal/mol)

substituent	molecule	product	bond dissociation enthalpy (kcal/mol)
mercapto	NC(=O)CNC(=O)NCS	NC(=O)C[N]C(=O)NCS + [H]	101.4
tert-butyl	CC(C)(C)CNC(=O)NCC(N)=O	CC(C)(C)CNC(=O)[N]CC(N)=O + [H]	101.8
isopropyl	CC(C)CNC(=O)NCC(N)=O	CC(C)CNC(=O)[N]CC(N)=O + [H]	102.1
cyclopropyl	NC(=O)CNC(=O)NCC1CC1	NC(=O)C[N]C(=O)NCC1CC1 + [H]	102.4
methoxycarbonyl	COC(=O)CNC(=O)NCC(N)=O	COC(=O)CNC(=O)[N]CC(N)=O + [H]	103.1
trifluoromethyl	NC(=O)CNC(=O)NCC(F)(F)F	NC(=O)C[N]C(=O)NCC(F)(F)F + [H]	103.3
cyano	N#CCNC(=O)NCC(N)=O	N#CCNC(=O)[N]CC(N)=O + [H]	103.7
acetamido	CC(=O)NCNC(=O)NCC(N)=O	CC(=O)NCNC(=O)[N]CC(N)=O + [H]	104.4

substituent	molecule	product	bond dissociation enthalpy (kcal/mol)
dihydroxyboryl	OB(O)C1CN=NN1	OB(O)C1[CH]N=NN1 + [H]	82.1
methylsulfonyl	CS(=O)(=O)C1CN=NN1	CS(=O)(=O)C1[CH]N=NN1 + [H]	82.6
H	C1CNN=N1	[CH]1CNN=N1 + [H]	82.8
carboxymethyl	O=C(O)CC1CN=NN1	O=C(O)CC1[CH]N=NN1 + [H]	83.1
hydroxymethyl	OCC1CN=NN1	OCC1[CH]N=NN1 + [H]	83.7
aminomethyl	NCC1CN=NN1	NCC1[CH]N=NN1 + [H]	83.7
methoxymethyl	COCC1CN=NN1	COCC1[CH]N=NN1 + [H]	83.7
propargyl	C#CCC1CN=NN1	C#CCC1[CH]N=NN1 + [H]	83.9

substituent	molecule	product	bond dissociation enthalpy (kcal/mol)
2-furyl	O=C(Cc1ccco1)CC(O)CCl	O=C([CH]c1ccco1)CC(O)CCl + [H]	80.1
trifluoromethoxy	O=C(COC(F)(F)F)CC(O)CCl	O=C([CH]OC(F)(F)F)CC(O)CCl + [H]	89.7
benzyl	O=C(CCc1ccccc1)CC(O)CCl	O=C([CH]Cc1ccccc1)CC(O)CCl + [H]	91.7
trimethylsilyl	C[Si](C)(C)CC(=O)CC(O)CCl	C[Si](C)(C)[CH]C(=O)CC(O)CCl + [H]	95.9
nitro	O=C(CC(O)CCl)C[N+](=O)[O-]	O=C([CH][N+](=O)[O-])CC(O)CCl + [H]	96.0
H	CC(=O)CC(O)CCl	[CH2]C(=O)CC(O)CCl + [H]	96.4
trifluoromethyl	O=C(CC(O)CCl)CC(F)(F)F	O=C([CH]C(F)(F)F)CC(O)CCl + [H]	99.3